Computed reaction thermochemistry (gas phase, 298.15 K, ±3 kJ/mol)

reaction: type, heat of reaction (kJ/mol)
C=Cc1cocc1Cc1ccccc1 + bromine (BrBr) = BrCC(Br)c1cocc1Cc1ccccc1: addition of bromine to the C=C bond, -117.3
C=Cc1cocc1Cc1ccccc1 + hydrogen bromide (Br) = BrCCc1cocc1Cc1ccccc1: addition of hydrogen bromide to the C=C bond, -69.8
C=Cc1cocc1Cc1ccccc1 + methane (C) = ethylene (C=C) + Cc1cocc1Cc1ccccc1: exchange of groups with methane, 26.9
C=Cc1cocc1Cc1ccccc1 + methane (C) = C=Cc1cocc1C + toluene (Cc1ccccc1): exchange of groups with methane, 11.5
CCCC(=O)c1cccc(C(C)C)c1 + water (O) = CCCC(O)(O)c1cccc(C(C)C)c1: hydration of the carbonyl group, -13.4
CCCC(=O)c1cccc(C(C)C)c1 + chlorine (ClCl) = CCC(Cl)C(=O)c1cccc(C(C)C)c1 + hydrogen chloride (Cl): chlorination of a saturated carbon, -117.0
CCCC(=O)c1cccc(C(C)C)c1 + chlorine (ClCl) = CCCC(=O)c1ccc(Cl)c(C(C)C)c1 + hydrogen chloride (Cl): chlorination of the aromatic ring, -122.4
CCCC(=O)c1cccc(C(C)C)c1 + nitric acid (O[N+](=O)[O-]) = CCCC(=O)c1cc(C(C)C)ccc1[N+](=O)[O-] + water (O): nitration of the aromatic ring with nitric acid, -104.4